Relaxed molecules, calculated positions (Å). Atoms in no particular order

atom x y z
H1 -1.172 1.310 -2.089
H2 1.602 0.522 1.434
H3 1.454 -1.016 0.572
C4 0.373 0.624 -0.294
H5 -0.477 -1.469 3.409
O6 -0.158 -0.242 -1.193
O7 -1.358 -0.258 1.683
O8 0.395 1.811 -0.434
C9 0.917 -0.125 0.890
C10 -0.725 0.353 -2.332
H11 -1.438 -0.356 -2.731
Cl12 0.505 0.640 -3.580
O13 0.279 -1.256 2.847
C14 -0.199 -0.536 1.818

SMILES: O=C(O)CC(=O)OCCl

---

atom x y z
C1 1.122 -1.571 -2.029
O2 -0.449 2.135 2.605
C3 0.440 1.077 2.977
H4 1.418 0.465 -0.626
H5 1.157 -0.795 0.584
C6 -0.769 -2.039 -0.661
H7 1.793 -2.205 -1.431
H8 -1.316 0.328 -1.732
H9 -0.197 -2.693 0.014
N10 0.065 -0.984 -1.221
C11 0.650 -0.160 -0.163
C12 -0.354 0.756 0.534
H13 -0.253 2.301 -0.955
C14 -1.029 1.713 -0.445
H15 -0.049 0.147 3.240
H16 -1.172 -2.646 -1.470
H17 -1.603 -1.610 -0.112
H18 1.268 1.377 3.606
H19 0.682 -2.182 -2.815
H20 1.712 -0.782 -2.491
O21 -1.856 1.052 -1.378
H22 -1.129 0.169 1.031
C23 0.367 1.542 1.593
H24 1.159 2.197 1.239
H25 -1.659 2.407 0.109

SMILES: CN(C)C[C@H](CO)[C@@H]1CO1